**Heats of reaction (computed, gas phase, 298.15 K, machine-learned potential, ±3 kJ/mol)**

| reaction | reaction enthalpy (kJ/mol) |
| --- | --- |
| CCSc1nonc1O + OO (hydrogen peroxide) → CCS(=O)c1nonc1O + O (water) | -206.2 |
| CCSc1nonc1O + ClCl (chlorine) → Oc1nonc1SCCCl + Cl (hydrogen chloride) | -113.9 |
| COC(=O)C(N)C1CC1 + C (methane) → CC(N)C1CC1 + COC=O (methyl formate) | 32.7 |
| COC(=O)C(N)C1CC1 + ClCl (chlorine) → COC(=O)C(N)C1(Cl)CC1 + Cl (hydrogen chloride) | -123.6 |
| CN(C=CC(F)(F)F)CCCl + Br (hydrogen bromide) → CN(CCCl)CC(Br)C(F)(F)F | -22.9 |
| CN(C=CC(F)(F)F)CCCl + Br (hydrogen bromide) → CN(CCCl)C(Br)CC(F)(F)F | -62.9 |
| COCCC([SiH3])(OC)OC + C (methane) → CCC([SiH3])(OC)OC + COC (dimethyl ether) | 23.7 |
| COCCC([SiH3])(OC)OC + C (methane) → CCOC + COC(C)([SiH3])OC | 8.9 |
| CN(CCO)C(=O)CC(C)(C)C + ClCl (chlorine) → CN(C(=O)CC(C)(C)C)C(Cl)CO + Cl (hydrogen chloride) | -126.1 |
| CN(CCO)C(=O)CC(C)(C)C + ClCl (chlorine) → CN(CCO)C(=O)C(Cl)C(C)(C)C + Cl (hydrogen chloride) | -108.1 |
| N#CCOCC=O + CN (methylamine) → CN=CCOCC#N + O (water) | -24.2 |
| N#CCOCC=O + [H][H] (hydrogen) → N#CCOCCO | -86.0 |